# Effects of one substituent, computed (gas phase, 298.15 K, from a machine-learned potential, ±0.02 eV)

## Deprotonation enthalpy

| substituent | molecule | product | deprotonation enthalpy (eV) |
| --- | --- | --- | --- |
| nitro | CC(C)(C)CNC(=O)C[N+](=O)[O-] | CC(C)(C)CNC(=O)[CH-][N+](=O)[O-] | 14.366 |
| methoxycarbonyl | COC(=O)CC(=O)NCC(C)(C)C | COC(=O)[CH-]C(=O)NCC(C)(C)C | 14.923 |
| trifluoromethyl | CC(C)(C)CNC(=O)CC(F)(F)F | CC(C)(C)CNC(=O)[CH-]C(F)(F)F | 15.413 |
| acetamido | CC(=O)NCC(=O)NCC(C)(C)C | CC(=O)N[CH-]C(=O)NCC(C)(C)C | 15.827 |
| chloro | CC(C)(C)CNC(=O)CCl | CC(C)(C)CNC(=O)[CH-]Cl | 15.906 |
| benzyl | CC(C)(C)CNC(=O)CCc1ccccc1 | CC(C)(C)CNC(=O)[CH-]Cc1ccccc1 | 16.081 |
| aminomethyl | CC(C)(C)CNC(=O)CCN | CC(C)(C)CNC(=O)[CH-]CN | 16.148 |
| tert-butyl | CC(C)(C)CNC(=O)CC(C)(C)C | CC(C)(C)[CH-]C(=O)NCC(C)(C)C | 16.173 |
| cyclopropyl | CC(C)(C)CNC(=O)CC1CC1 | CC(C)(C)CNC(=O)[CH-]C1CC1 | 16.187 |
| dimethylamino | CN(C)CC(=O)NCC(C)(C)C | CN(C)[CH-]C(=O)NCC(C)(C)C | 16.278 |
| H | CC(=O)NCC(C)(C)C | [CH2-]C(=O)NCC(C)(C)C | 16.320 |
| methoxy | COCC(=O)NCC(C)(C)C | CO[CH-]C(=O)NCC(C)(C)C | 16.342 |

## Proton affinity

| substituent | molecule | product | proton affinity (eV) |
| --- | --- | --- | --- |
| carboxy | NCC(N)C(=O)NCC(=O)O | NCC(N)C(=[OH+])NCC(=O)O | 9.722 |
| hydroxy | NCC(N)C(=O)NCO | NCC(N)C(=[OH+])NCO | 9.792 |
| methylsulfonyl | CS(=O)(=O)CNC(=O)C(N)CN | CS(=O)(=O)CNC(=[OH+])C(N)CN | 9.798 |
| methoxy | COCNC(=O)C(N)CN | COCNC(=[OH+])C(N)CN | 9.860 |
| acetyl | CC(=O)CNC(=O)C(N)CN | CC(=O)CNC(=[OH+])C(N)CN | 9.870 |
| hydroxymethyl | NCC(N)C(=O)NCCO | NCC(N)C(=[OH+])NCCO | 9.887 |
| ethyl | CCCNC(=O)C(N)CN | CCCNC(=[OH+])C(N)CN | 9.907 |
| cyclopropyl | NCC(N)C(=O)NCC1CC1 | NCC(N)C(=[OH+])NCC1CC1 | 9.923 |
| tert-butyl | CC(C)(C)CNC(=O)C(N)CN | CC(C)(C)CNC(=[OH+])C(N)CN | 9.957 |
| vinyl | C=CCNC(=O)C(N)CN | C=CCNC(=[OH+])C(N)CN | 10.010 |
| methyl | CCNC(=O)C(N)CN | CCNC(=[OH+])C(N)CN | 10.057 |
| amino | NCNC(=O)C(N)CN | NCNC(=[OH+])C(N)CN | 10.077 |

| substituent | molecule | product | proton affinity (eV) |
| --- | --- | --- | --- |
| cyano | CC(=O)OOC(=O)CC#N | CC(=O)OOC(=[OH+])CC#N | 7.792 |
| chloro | CC(=O)OOC(=O)CCl | CC(=O)OOC(=[OH+])CCl | 8.114 |
| methyl | CCC(=O)OOC(C)=O | CCC(=[OH+])OOC(C)=O | 8.287 |
| 4-pyridyl | CC(=O)OOC(=O)Cc1ccncc1 | CC(=O)OOC(=[OH+])Cc1ccncc1 | 8.316 |
| isopropyl | CC(=O)OOC(=O)CC(C)C | CC(=O)OOC(=[OH+])CC(C)C | 8.385 |
| dimethylphosphino | CC(=O)OOC(=O)CP(C)C | CC(=O)OOC(=[OH+])CP(C)C | 8.540 |
| phenyl | CC(=O)OOC(=O)Cc1ccccc1 | CC(=O)OOC(=[OH+])Cc1ccccc1 | 8.586 |
| allyl | C=CCCC(=O)OOC(C)=O | C=CCCC(=[OH+])OOC(C)=O | 8.601 |
| hydroxymethyl | CC(=O)OOC(=O)CCO | CC(=O)OOC(=[OH+])CCO | 8.656 |
| acetyl | CC(=O)CC(=O)OOC(C)=O | CC(=O)CC(=[OH+])OOC(C)=O | 8.768 |
| carboxymethyl | CC(=O)OOC(=O)CCC(=O)O | CC(=O)OOC(=[OH+])CCC(=O)O | 8.916 |
| 2-hydroxyethyl | CC(=O)OOC(=O)CCCO | CC(=O)OOC(=[OH+])CCCO | 9.052 |